# Calculated enthalpies of isomers of C9H16O2 (isolated molecules, 298.15 K, ±0.2 kcal/mol)

isomer: ΔH relative to the lowest isomer listed (kcal/mol)
CO[C@H]1CCC[C@@H](C2CC2)O1: 1.3
CO[C@H]1CCC[C@H](C2CC2)O1: 0.0